## Bond strengths, computed (isolated molecules, 298.15 K, some bonds left out, ±0.5 kcal/mol)

### CC(C)N1CCC(Cl)CC1

bond,radicals formed,bond dissociation enthalpy (kcal/mol)
C-N,C[CH]C + ClC1CC[N]CC1,79.0
C-C,[CH3] + C[CH]N1CCC(Cl)CC1,81.2
C-Cl,CC(C)N1CC[CH]CC1 + [Cl],86.2
C-H,CC(C)N1[CH]CC(Cl)CC1 + [H],91.8
C-H,C[C](C)N1CCC(Cl)CC1 + [H],92.4
C-H,CC(C)N1CC[C](Cl)CC1 + [H],96.6
C-H,[CH2]C(C)N1CCC(Cl)CC1 + [H],101.5
C-H,CC(C)N1C[CH]C(Cl)CC1 + [H],101.6

### CC(C)N1CCC(N)CC1

bond,radicals formed,bond dissociation enthalpy (kcal/mol)
C-N,C[CH]C + NC1CC[N]CC1,78.8
C-C,[CH3] + C[CH]N1CCC(N)CC1,80.9
C-N,CC(C)N1CC[CH]CC1 + [NH2],86.7
C-H,CC(C)N1[CH]CC(N)CC1 + [H],91.1
C-H,CC(C)N1CC[C](N)CC1 + [H],91.3
C-H,C[C](C)N1CCC(N)CC1 + [H],92.2
N-H,CC(C)N1CCC([NH])CC1 + [H],100.6
C-H,CC(C)N1C[CH]C(N)CC1 + [H],101.2
C-H,[CH2]C(C)N1CCC(N)CC1 + [H],101.5

### CC(C)N1CCC(S(C)(=O)=O)CC1

bond,radicals formed,bond dissociation enthalpy (kcal/mol)
C-S,CC(C)N1CCC([S](=O)=O)CC1 + [CH3],70.9
C-S,CC(C)N1CC[CH]CC1 + C[S](=O)=O,72.6
C-N,C[CH]C + CS(=O)(=O)C1CC[N]CC1,79.8
C-C,[CH3] + C[CH]N1CCC(S(C)(=O)=O)CC1,81.5
C-H,CC(C)N1[CH]CC(S(C)(=O)=O)CC1 + [H],91.0
C-H,C[C](C)N1CCC(S(C)(=O)=O)CC1 + [H],92.7
C-H,CC(C)N1CC[C](S(C)(=O)=O)CC1 + [H],97.3
C-H,CC(C)N1C[CH]C(S(C)(=O)=O)CC1 + [H],100.5
C-H,[CH2]C(C)N1CCC(S(C)(=O)=O)CC1 + [H],101.3
C-H,[CH2]S(=O)(=O)C1CCN(C(C)C)CC1 + [H],104.5

### CC(C)N1CCC(S)CC1

bond,radicals formed,bond dissociation enthalpy (kcal/mol)
C-S,CC(C)N1CC[CH]CC1 + [SH],75.3
C-N,C[CH]C + SC1CC[N]CC1,79.0
C-C,[CH3] + C[CH]N1CCC(S)CC1,81.1
S-H,CC(C)N1CCC([S])CC1 + [H],87.6
C-H,CC(C)N1[CH]CC(S)CC1 + [H],91.0
C-H,C[C](C)N1CCC(S)CC1 + [H],92.4
C-H,CC(C)N1CC[C](S)CC1 + [H],93.5
C-H,CC(C)N1C[CH]C(S)CC1 + [H],100.2
C-H,[CH2]C(C)N1CCC(S)CC1 + [H],101.9

### CC(C)N1CCC([N+](=O)[O-])CC1

bond,radicals formed,bond dissociation enthalpy (kcal/mol)
C-N,CC(C)N1CC[CH]CC1 + O=[N+][O-],63.0
C-N,C[CH]C + O=[N+]([O-])C1CC[N]CC1,79.8
C-C,[CH3] + C[CH]N1CCC([N+](=O)[O-])CC1,81.5
C-H,CC(C)N1[CH]CC([N+](=O)[O-])CC1 + [H],91.0
C-H,C[C](C)N1CCC([N+](=O)[O-])CC1 + [H],92.6
C-H,[CH2]C(C)N1CCC([N+](=O)[O-])CC1 + [H],101.3

### CC1CCN(C#N)CC1

bond,radicals formed,bond dissociation enthalpy (kcal/mol)
C-C,[CH3] + N#CN1CC[CH]CC1,89.7
C-H,CC1C[CH]N(C#N)CC1 + [H],94.7
C-H,C[C]1CCN(C#N)CC1 + [H],97.5
C-H,CC1[CH]CN(C#N)CC1 + [H],100.9
C-H,[CH2]C1CCN(C#N)CC1 + [H],102.4
C-N,CC1CC[N]CC1 + [C]#N,111.4

### CC1CCN(C(=O)O)CC1

bond,radicals formed,bond dissociation enthalpy (kcal/mol)
C-C,[CH3] + O=C(O)N1CC[CH]CC1,89.5
C-H,CC1C[CH]N(C(=O)O)CC1 + [H],93.6
C-H,C[C]1CCN(C(=O)O)CC1 + [H],97.4
C-N,CC1CC[N]CC1 + O=[C]O,97.7
C-H,CC1[CH]CN(C(=O)O)CC1 + [H],100.8
C-H,[CH2]C1CCN(C(=O)O)CC1 + [H],102.2
C-O,CC1CCN([C]=O)CC1 + [OH],107.5
O-H,CC1CCN(C([O])=O)CC1 + [H],107.6

### CC1CCN(C(C)(C)C)CC1

bond,radicals formed,bond dissociation enthalpy (kcal/mol)
C-N,CC1CC[N]CC1 + C[C](C)C,75.6
C-C,C[C](C)N1CCC(C)CC1 + [CH3],80.7
C-C,[CH3] + CC(C)(C)N1CC[CH]CC1,89.6
C-H,CC1C[CH]N(C(C)(C)C)CC1 + [H],91.3
C-H,C[C]1CCN(C(C)(C)C)CC1 + [H],97.4
C-H,CC1[CH]CN(C(C)(C)C)CC1 + [H],100.6
C-H,[CH2]C(C)(C)N1CCC(C)CC1 + [H],101.1
C-H,[CH2]C1CCN(C(C)(C)C)CC1 + [H],101.8